# Conformers (calculated, gas phase, atoms numbered as in the SMILES, hydrogens last, ±0.1 kcal/mol)

## Cc1cc(B(O)O)on1

| conformer | shape | ΔE (kcal/mol) |
| --- | --- | --- |
| 1 | C3-C4-B5-O6 1°; C4-B5-O6-H14 -180°; C4-B5-O7-H15 0° | 0.00 |
| 2 | C3-C4-B5-O6 3°; C4-B5-O6-H14 1°; C4-B5-O7-H15 0° | 2.63 |
| 3 | C3-C4-B5-O6 -1°; C4-B5-O6-H14 0°; C4-B5-O7-H15 180° | 3.36 |

## C=Cc1ccc2nc(C(C)C)[nH]c2c1

| conformer | shape | ΔE (kcal/mol) |
| --- | --- | --- |
| 1 | C1-C2-C3-C4 1°; N7-C8-C9-C10 66° | 0.00 |
| 2 | C1-C2-C3-C4 -170°; N7-C8-C9-C10 64° | 0.20 |
| 3 | C1-C2-C3-C4 170°; N7-C8-C9-C10 113° | 0.40 |